Isomers (calculated, isolated molecules, 298.15 K)

C10H6N6S (±3 kJ/mol):

{"isomer": "C=C(S)c1nncc2nc3ncnnc3cc12", "relative_enthalpy_kj_per_mol": 0.0}
{"isomer": "C#Cc1cncc([C@@H](CC#N)c2nnns2)n1", "relative_enthalpy_kj_per_mol": 67.0}

C5H7N3O (±1.7 kJ/mol):

{"isomer": "CC(=O)Nc1ncc[nH]1", "relative_enthalpy_kj_per_mol": 0.0}
{"isomer": "CC(=O)Nc1c[nH]cn1", "relative_enthalpy_kj_per_mol": 13.3}
{"isomer": "CC(=O)c1c[nH]c(N)n1", "relative_enthalpy_kj_per_mol": 37.6}

C12H20S (±2 kJ/mol):

{"isomer": "C1CC[C@@H]2[C@@H](C1)CS[C@@H]1CCC[C@H]21", "relative_enthalpy_kj_per_mol": 0.0}
{"isomer": "C1C[C@@H]2CCS[C@@H]3CCC[C@@H]3[C@H]2C1", "relative_enthalpy_kj_per_mol": 29.2}
{"isomer": "C1CC[C@@]23CCSCC[C@H]2C[C@H]3C1", "relative_enthalpy_kj_per_mol": 94.0}
{"isomer": "C=CC[C@@H](C=C)S/C=C/C(C)(C)C", "relative_enthalpy_kj_per_mol": 216.4}
{"isomer": "C=CC/C=C\\S[C@@H](C=C)C(C)(C)C", "relative_enthalpy_kj_per_mol": 217.2}

C11H23NOSi (±1 kJ/mol):

{"isomer": "CO/C(CC1CCC1)=N/C[Si](C)(C)C", "relative_enthalpy_kj_per_mol": 0.0}
{"isomer": "CO/C(CC1CCC1)=N\\C[Si](C)(C)C", "relative_enthalpy_kj_per_mol": 14.5}

C8H11NO2 (±2 kJ/mol):

{"isomer": "C=C(C)[C@@H](C#N)COC(C)=O", "relative_enthalpy_kj_per_mol": 0.0}
{"isomer": "C=CCC[C@@](O)(C#N)C(C)=O", "relative_enthalpy_kj_per_mol": 56.0}
{"isomer": "CC#C/C=C/[C@@H](O)NC(C)=O", "relative_enthalpy_kj_per_mol": 104.6}
{"isomer": "O=C1N[C@@H]([C@@H]2CO2)[C@@H]1C1CC1", "relative_enthalpy_kj_per_mol": 187.3}

C14H13N5O2 (±4 kJ/mol):

{"isomer": "NCN(C(=O)c1c[nH]c2cccc(O)c12)c1cccnn1", "relative_enthalpy_kj_per_mol": 0.0}
{"isomer": "COc1ncncc1[C@@H](C)c1cncc2nnc(O)cc12", "relative_enthalpy_kj_per_mol": 62.3}
{"isomer": "CC(=O)N[C@@H](Nc1ccncn1)c1ccc2conc2c1", "relative_enthalpy_kj_per_mol": 64.4}
{"isomer": "NC(=O)c1ncc(/N=N/[C@@H]2C[C@H]2C(=O)c2ccccc2)[nH]1", "relative_enthalpy_kj_per_mol": 72.2}